**Calculated geometry and vibrations of CC(C)c1cccc(C(=O)CN)c1, C11H15NO (isolated molecules, Å, at the energy minimum)**

28
CC(C)c1cccc(C(=O)CN)c1
H 2.85 1.87 0.74
C -2.51 -2.49 -1.03
C 1.74 -1.57 -0.84
H 1.64 4.00 0.40
C 0.38 -1.85 -0.90
H 2.46 -2.28 -1.22
C 1.27 0.58 0.20
C -2.01 -1.17 -0.45
C -0.54 -0.92 -0.41
H -2.05 -3.31 -0.48
H -2.14 -2.57 -2.06
H -4.38 -1.88 -1.53
C 2.18 -0.36 -0.29
H 3.24 -0.15 -0.25
H -4.29 -2.56 -0.08
H 1.54 3.00 -1.05
O -2.80 -0.35 -0.02
C 1.76 1.88 0.79
H 0.05 -2.78 -1.33
C 1.25 3.07 -0.01
H 1.73 1.16 2.85
N -3.95 -2.65 -1.02
H -0.83 0.98 0.50
H 0.27 2.03 2.36
H 1.75 2.92 2.69
C -0.09 0.28 0.13
H 0.16 3.13 0.03
C 1.35 2.00 2.26

Vibrational wavenumbers, cm⁻¹: 31, 35, 74, 111, 112, 149, 203, 205, 235, 261, 302, 320, 320, 344, 417, 466, 473, 527, 572, 630, 667, 712, 752, 804, 824, 910, 916, 932, 935, 948, 958, 975, 998, 1016, 1030, 1094, 1114, 1141, 1152, 1173, 1174, 1192, 1217, 1267, 1305, 1346, 1351, 1371, 1390, 1400, 1404, 1422, 1469, 1476, 1493, 1498, 1510, 1512, 1525, 1633, 1650, 1680, 1746, 3033, 3034, 3036, 3040, 3083, 3107, 3112, 3116, 3118, 3172, 3192, 3193, 3209, 3504, 3577
Zero-point energy: 150.7 kcal/mol
Entropy at 298.15 K (vibrations below 60 cm^-1 counted as 60): 481.4 J/(mol K)
Rotational constants (GHz): 1.478, 0.432, 0.361